# Calculated reaction thermochemistry (isolated molecules, 298.15 K, ±0.7 kcal/mol)

reaction	reaction enthalpy (kcal/mol)	Gibbs energy of reaction (kcal/mol)	log10 K
CN1CCN(Cc2ccccc2)CC1 + methane, C -> CN1CCN(C)CC1 + toluene, Cc1ccccc1	4.3	1.8	-1.3
CN1CCN(Cc2ccccc2)CC1 + chlorine, ClCl -> CN1CCN(Cc2ccc(Cl)cc2)CC1 + hydrogen chloride, Cl	-29.6	-28.9	21.2
CN1CCN(Cc2ccccc2)CC1 + nitric acid, O[N+](=O)[O-] -> CN1CCN(Cc2ccc([N+](=O)[O-])cc2)CC1 + water, O	-31.2	-29.5	21.6
CN1CCN(Cc2ccccc2)CC1 + nitric acid, O[N+](=O)[O-] -> CN1CCN(Cc2cccc([N+](=O)[O-])c2)CC1 + water, O	-31.0	-29.3	21.4
CN1CCN(Cl)CC1 + chlorine, ClCl -> CN1CCN(Cl)CC1Cl + hydrogen chloride, Cl	-30.7	-30.1	22.1
CN1CCN(Cl)CC1 + chlorine, ClCl -> ClCN1CCN(Cl)CC1 + hydrogen chloride, Cl	-32.2	-31.7	23.2
CN1CCN(N(C)C)CC1 + chlorine, ClCl -> CN1CCN(N(C)C)CC1Cl + hydrogen chloride, Cl	-34.7	-34.3	25.1
CN1CCN(N(C)C)CC1 + chlorine, ClCl -> CN(C)N1CCN(CCl)CC1 + hydrogen chloride, Cl	-34.1	-33.6	24.7
CN1CCN(S)CC1 + chlorine, ClCl -> SN1CCN(CCl)CC1 + hydrogen chloride, Cl	-34.0	-33.6	24.6
CN1CCN(S)CC1 + chlorine, ClCl -> CN1CCN(S)CC1Cl + hydrogen chloride, Cl	-36.3	-36.0	26.4
CN1CCN([N+](=O)[O-])CC1 + chlorine, ClCl -> CN1CCN([N+](=O)[O-])C(Cl)C1 + hydrogen chloride, Cl	-30.1	-29.4	21.5
CN1CCN([N+](=O)[O-])CC1 + chlorine, ClCl -> O=[N+]([O-])N1CCN(CCl)CC1 + hydrogen chloride, Cl	-33.0	-32.5	23.9
CN1CCNCC1 + chlorine, ClCl -> CN1CCNCC1Cl + hydrogen chloride, Cl	-36.9	-36.5	26.8
CN1CCNCC1 + chlorine, ClCl -> CN1CCNC(Cl)C1 + hydrogen chloride, Cl	-32.2	-31.7	23.2